Conformers (computed, gas phase, atoms numbered as in the SMILES, hydrogens last, machine-learned potential, ±0.4 kJ/mol):

CS[C@H]1NCO[C@@H](C(=O)OCS(N)(=O)=O)[C@@]1(C)N(C)C:

conformer	shape	ΔE (kJ/mol)
1	C1-S2-C3-N4 66°; O6-C7-C8-O9 -157°; C7-C8-O10-C11 173°; C8-O10-C11-S12 -168°; O10-C11-S12-N13 -61°; S2 on C3 equatorial; C8 on C7 equatorial; C17 on C16 equatorial; N18 on C16 axial	0.00
2	C1-S2-C3-N4 66°; O6-C7-C8-O9 17°; C7-C8-O10-C11 -171°; C8-O10-C11-S12 151°; O10-C11-S12-N13 62°; S2 on C3 equatorial; C8 on C7 equatorial; C17 on C16 equatorial; N18 on C16 axial	1.63
3	C1-S2-C3-N4 44°; O6-C7-C8-O9 3°; C7-C8-O10-C11 -178°; C8-O10-C11-S12 -96°; O10-C11-S12-N13 63°; S2 on C3 axial; C8 on C7 axial; C17 on C16 axial; N18 on C16 equatorial	4.76
4	C1-S2-C3-N4 43°; O6-C7-C8-O9 3°; C7-C8-O10-C11 -177°; C8-O10-C11-S12 -179°; O10-C11-S12-N13 -179°; S2 on C3 axial; C8 on C7 axial; C17 on C16 axial; N18 on C16 equatorial	11.91
5	C1-S2-C3-N4 77°; O6-C7-C8-O9 -158°; C7-C8-O10-C11 176°; C8-O10-C11-S12 180°; O10-C11-S12-N13 61°; S2 on C3 equatorial; C8 on C7 equatorial; C17 on C16 equatorial; N18 on C16 axial	24.30

C/C=C/P:

conformer	shape	ΔE (kJ/mol)
1	C2-C3-P4-H10 -111°	0.00
2	C2-C3-P4-H10 -45°	7.39

CO[C@H]1C[C@H](C=O)N[C@H]1/C=N/O:

conformer	shape	ΔE (kJ/mol)
1	C1-O2-C3-C4 72°; C4-C5-C6-O7 20°; N8-C9-C10-N11 1°; C10-N11-O12-H24 -180°	0.00
2	C1-O2-C3-C4 170°; C4-C5-C6-O7 -117°; N8-C9-C10-N11 -125°; C10-N11-O12-H24 -178°	0.12
3	C1-O2-C3-C4 81°; C4-C5-C6-O7 -111°; N8-C9-C10-N11 -126°; C10-N11-O12-H24 -178°; hydrogen bond N8-H···O7 2.25 Å	0.31
4	C1-O2-C3-C4 81°; C4-C5-C6-O7 16°; N8-C9-C10-N11 -126°; C10-N11-O12-H24 -179°	1.72
5	C1-O2-C3-C4 70°; C4-C5-C6-O7 111°; N8-C9-C10-N11 -1°; C10-N11-O12-H24 180°	2.43

CO[C@H]1C[C@H](C=O)N[C@H]1/C=N\O:

conformer	shape	ΔE (kJ/mol)
1	C1-O2-C3-C4 84°; C4-C5-C6-O7 -111°; N8-C9-C10-N11 -163°; C10-N11-O12-H24 177°; hydrogen bond N8-H···O7 2.23 Å	0.00
2	C1-O2-C3-C4 145°; C4-C5-C6-O7 -109°; N8-C9-C10-N11 -163°; C10-N11-O12-H24 176°; hydrogen bond N8-H···O7 2.22 Å	0.23
3	C1-O2-C3-C4 82°; C4-C5-C6-O7 16°; N8-C9-C10-N11 -165°; C10-N11-O12-H24 177°	0.69
4	C1-O2-C3-C4 173°; C4-C5-C6-O7 26°; N8-C9-C10-N11 -63°; C10-N11-O12-H24 -178°; hydrogen bond N8-H···O12 2.27 Å	6.25
5	C1-O2-C3-C4 72°; C4-C5-C6-O7 113°; N8-C9-C10-N11 -63°; C10-N11-O12-H24 -178°; hydrogen bond N8-H···O12 2.27 Å	6.99

CO[C@H]1C[C@@H](C=O)N[C@H]1/C=N/O:

conformer	shape	ΔE (kJ/mol)
1	C1-O2-C3-C4 72°; C4-C5-C6-O7 -48°; N8-C9-C10-N11 -124°; C10-N11-O12-H24 -179°	0.00
2	C1-O2-C3-C4 82°; C4-C5-C6-O7 130°; N8-C9-C10-N11 -121°; C10-N11-O12-H24 -179°; hydrogen bond N8-H···O7 2.22 Å	4.24
3	C1-O2-C3-C4 154°; C4-C5-C6-O7 130°; N8-C9-C10-N11 -123°; C10-N11-O12-H24 -178°	4.73
4	C1-O2-C3-C4 175°; C4-C5-C6-O7 119°; N8-C9-C10-N11 -122°; C10-N11-O12-H24 -178°	5.28
5	C1-O2-C3-C4 167°; C4-C5-C6-O7 -110°; N8-C9-C10-N11 -124°; C10-N11-O12-H24 -179°	7.08

C=C/C=C(/C(=O)OC(C)=O)C1CC1:

conformer	shape	ΔE (kJ/mol)
1	C1-C2-C3-C4 179°; C3-C4-C5-O6 -14°; C4-C5-O7-C8 -60°; C5-O7-C8-C9 173°; C3-C4-C11-C12 59°	0.00
2	C1-C2-C3-C4 -180°; C3-C4-C5-O6 -158°; C4-C5-O7-C8 81°; C5-O7-C8-C9 179°; C3-C4-C11-C12 -55°	0.48
3	C1-C2-C3-C4 -179°; C3-C4-C5-O6 168°; C4-C5-O7-C8 164°; C5-O7-C8-C9 -36°; C3-C4-C11-C12 121°	1.10
4	C1-C2-C3-C4 -180°; C3-C4-C5-O6 -12°; C4-C5-O7-C8 170°; C5-O7-C8-C9 -38°; C3-C4-C11-C12 118°	1.98
5	C1-C2-C3-C4 179°; C3-C4-C5-O6 12°; C4-C5-O7-C8 170°; C5-O7-C8-C9 -39°; C3-C4-C11-C12 -48°	2.57